Calculated enthalpies of isomers (isolated molecules, 298.15 K, from a machine-learned potential, ±0.2 kcal/mol)

C6H11NO:

isomer: enthalpy above the lowest of these (kcal/mol)
N[C@@H]1C=CCC[C@H]1O: 0.0
N[C@@H]1C=CCC[C@@H]1O: 0.2

C10H17ClOS:

OC[C@@H]1CCC[C@@H]2C[C@H](Cl)CS[C@@H]12: 0.0
OC[C@@H]1CCC[C@@H]2C[C@@H](Cl)CS[C@H]12: 1.4
OC[C@@H]1CCC[C@H]2C[C@@H](Cl)CS[C@@H]12: 1.4
OC[C@@H]1CCC[C@H]2C[C@@H](Cl)CS[C@H]12: 2.8